Reaction energies, calculated (gas phase, 298.15 K, ±3 kJ/mol):

| reaction | type | ΔH (kJ/mol) | Gibbs energy of reaction (kJ/mol) |
| --- | --- | --- | --- |
| CS(=O)C1(Cl)COC(=O)C1Cl + Cl ⇌ CS(=O)C1COC(=O)C1Cl + ClCl | reverse of the chlorination of a saturated carbon | 111.0 | 107.1 |
| CSC1C(=O)OCC1N + Br ⇌ CSC1C(=O)OCC1Br + N | reverse of the exchange of bromine for amino | -9.8 | -12.3 |
| CS(=O)C1C(=O)OCC1C1CO1 + O ⇌ CSC1C(=O)OCC1C1CO1 + OO | reverse of the oxidation of the sulfur atom with hydrogen peroxide | 216.9 | 210.4 |
| CSC1C(=O)OCC1N + 2 O ⇌ CSC1C(=O)OCC1[N+](=O)[O-] + 3 [H][H] | reverse of the reduction of the nitro group with hydrogen | 450.4 | 436.3 |